Torsional profiles (calculated, isolated molecules, the rest relaxed at each angle, atoms numbered as in the SMILES, hydrogens last, ±0.1 kcal/mol)

N#CC[C@@H]1C=CC1

| C2-C3-C4-C5 angle (degrees) | relative energy (kcal/mol) |
| --- | --- |
| -150 | 2.8 |
| -120 | 3.7 |
| -90 | 0.9 |
| -60 | 0.2 |
| -30 | 2.9 |
| 0 | 3.9 |
| 30 | 1.3 |
| 60 | 0.5 |
| 90 | 3.0 |
| 120 | 3.9 |
| 150 | 0.8 |
| 180 | 0.2 |

O=C=CC[C@@H]1CO1

| C2-C3-C4-C5 angle (degrees) | relative energy (kcal/mol) |
| --- | --- |
| -150 | 1.9 |
| -120 | 1.0 |
| -90 | 0.8 |
| -60 | 1.1 |
| -30 | 1.0 |
| 0 | 1.3 |
| 30 | 2.1 |
| 60 | 2.2 |
| 90 | 0.7 |
| 120 | 0.0 |
| 150 | 0.8 |
| 180 | 2.3 |

isoprene, C=CC(=C)C

| C1-C2-C3-C4 angle (degrees) | relative energy (kcal/mol) |
| --- | --- |
| -150 | 1.8 |
| -120 | 5.3 |
| -90 | 5.7 |
| -60 | 3.7 |
| -30 | 3.1 |
| 0 | 3.8 |
| 30 | 3.1 |
| 60 | 3.7 |
| 90 | 5.7 |
| 120 | 5.3 |
| 150 | 1.8 |
| 180 | 0.0 |

C=C(C(C)=O)C1CC1

| C1-C2-C3-C4 angle (degrees) | relative energy (kcal/mol) |
| --- | --- |
| -150 | 1.5 |
| -120 | 3.4 |
| -90 | 4.6 |
| -60 | 2.8 |
| -30 | 0.8 |
| 0 | 0.0 |
| 30 | 0.8 |
| 60 | 2.8 |
| 90 | 4.6 |
| 120 | 3.4 |
| 150 | 1.5 |
| 180 | 1.1 |

C[S@@](=O)c1ccc(F)cc1

| C1-S2-C4-C5 angle (degrees) | relative energy (kcal/mol) |
| --- | --- |
| -150 | 2.5 |
| -120 | 0.3 |
| -90 | 0.2 |
| -60 | 1.6 |
| -30 | 3.5 |
| 0 | 3.9 |
| 30 | 2.7 |
| 60 | 0.5 |
| 90 | 0.1 |
| 120 | 1.4 |
| 150 | 3.3 |
| 180 | 3.9 |